## Conformers of COCCC(=O)Cc1ccc(C#N)cc1 (computed, gas phase, atoms numbered as in the SMILES, hydrogens last, ±0.1 kcal/mol)

conformer: shape | ΔE (kcal/mol)
- 1: C1-O2-C3-C4 -177°; O2-C3-C4-C5 61°; C3-C4-C5-O6 77°; C4-C5-C7-C8 -71°; C5-C7-C8-C9 111° | 0.00
- 2: C1-O2-C3-C4 -179°; O2-C3-C4-C5 -67°; C3-C4-C5-O6 -94°; C4-C5-C7-C8 58°; C5-C7-C8-C9 -98° | 0.20
- 3: C1-O2-C3-C4 177°; O2-C3-C4-C5 -61°; C3-C4-C5-O6 -75°; C4-C5-C7-C8 -168°; C5-C7-C8-C9 -86° | 0.22
- 4: C1-O2-C3-C4 -174°; O2-C3-C4-C5 68°; C3-C4-C5-O6 37°; C4-C5-C7-C8 71°; C5-C7-C8-C9 -126° | 0.38
- 5: C1-O2-C3-C4 179°; O2-C3-C4-C5 -179°; C3-C4-C5-O6 -8°; C4-C5-C7-C8 -81°; C5-C7-C8-C9 -66° | 0.60